Conformers of CP(C)[C@H]1CC[C@@H](B(O)O)CC[C@H](CN)C1 (calculated, isolated molecules, atoms numbered as in the SMILES, hydrogens last, from a machine-learned potential, ±0.004 eV):

conformer: shape, relative energy (eV)
1: C1-P2-C4-C5 168°; C6-C7-B8-O9 8°; C7-B8-O9-H29 0°; C7-B8-O10-H30 -180°; C12-C13-C14-N15 172°, 0.000
2: C1-P2-C4-C5 69°; C6-C7-B8-O9 -71°; C7-B8-O9-H29 177°; C7-B8-O10-H30 3°; C12-C13-C14-N15 66°, 0.010
3: C1-P2-C4-C5 68°; C6-C7-B8-O9 0°; C7-B8-O9-H29 2°; C7-B8-O10-H30 -1°; C12-C13-C14-N15 176°, 0.144
4: C1-P2-C4-C5 56°; C6-C7-B8-O9 -65°; C7-B8-O9-H29 -1°; C7-B8-O10-H30 1°; C12-C13-C14-N15 178°, 0.151
5: C1-P2-C4-C5 -179°; C6-C7-B8-O9 106°; C7-B8-O9-H29 3°; C7-B8-O10-H30 -3°; C12-C13-C14-N15 66°, 0.164